## Reaction thermochemistry, computed (gas phase, 298.15 K, ±0.04 eV)

reaction: type; heat of reaction (eV); ΔG (eV)
CS(=O)(=O)c1cccc(C(=O)CO)c1 + CO (methanol) → COC(O)(CO)c1cccc(S(C)(=O)=O)c1: addition of methanol to the carbonyl group; -0.311; 0.259
CS(=O)(=O)c1cccc(C(=O)CO)c1 + ClCl (chlorine) → O=C(CO)c1cccc(S(=O)(=O)CCl)c1 + Cl (hydrogen chloride): chlorination of a saturated carbon; -1.004; -0.969
CS(=O)(=O)c1cccc(C(=O)CO)c1 + [H][H] (hydrogen) → CS(=O)(=O)c1cccc(C(O)CO)c1: hydrogenation of the C=O bond; -0.590; -0.216
CS(=O)(=O)c1cccc(C(=O)CO)c1 → CS(=O)(=O)c1cccc(C(=O)C=O)c1 + [H][H] (hydrogen): loss of hydrogen from the alcohol; 1.096; 0.706
CS(=O)(=O)c1cccc(C(=O)CO)c1 + ClCl (chlorine) → CS(=O)(=O)c1cccc(C(=O)CO)c1Cl + Cl (hydrogen chloride): chlorination of the aromatic ring; -0.883; -0.861
CS(=O)(=O)c1cccc(C(=O)CO)c1 + ClCl (chlorine) → CS(=O)(=O)c1cc(Cl)cc(C(=O)CO)c1 + Cl (hydrogen chloride): chlorination of the aromatic ring; -1.198; -1.176
CS(=O)(=O)c1cccc(C(=O)CO)c1 + ClCl (chlorine) → CS(=O)(=O)c1cccc(C(=O)C(O)Cl)c1 + Cl (hydrogen chloride): chlorination of a saturated carbon; -1.353; -1.311
CS(=O)(=O)c1cccc(C(=O)CO)c1 + C (methane) → Cc1cccc(S(C)(=O)=O)c1 + O=CCO: exchange of groups with methane; 0.410; 0.280
CS(=O)(=O)c1cccc(C(=O)CS)c1 + ClCl (chlorine) → CS(=O)(=O)c1cccc(C(=O)C(S)Cl)c1 + Cl (hydrogen chloride): chlorination of a saturated carbon; -1.103; -1.063
CS(=O)(=O)c1cccc(C(=O)CS)c1 + O[N+](=O)[O-] (nitric acid) → CS(=O)(=O)c1cc(C(=O)CS)cc([N+](=O)[O-])c1 + O (water): nitration of the aromatic ring with nitric acid; -1.167; -1.101
CS(=O)(=O)c1cccc(C(=O)CS)c1 + CO (methanol) → COC(O)(CS)c1cccc(S(C)(=O)=O)c1: addition of methanol to the carbonyl group; -0.516; 0.069
CS(=O)(=O)c1cccc(C(=O)CS)c1 + CN (methylamine) → CN=C(CS)c1cccc(S(C)(=O)=O)c1 + O (water): imine formation with methylamine; -0.031; 0.031
CS(=O)(=O)c1cccc(C(=O)CS)c1 + NO (hydroxylamine) → CS(=O)(=O)c1cccc(C(CS)=NO)c1 + O (water): oxime formation; -0.491; -0.411
CS(=O)(=O)c1cccc(C(=O)CS)c1 + C#N (hydrogen cyanide) → CS(=O)(=O)c1cccc(C(O)(C#N)CS)c1: addition of hydrogen cyanide to the carbonyl group; -0.468; 0.041
CS(=O)(=O)c1cccc(C(=O)CS)c1 + O (water) → CS(=O)(=O)c1cccc(C(O)(O)CS)c1: hydration of the carbonyl group; -0.322; 0.204
CS(=O)(=O)c1cccc(C(=O)CS)c1 + C (methane) → Cc1cccc(S(C)(=O)=O)c1 + O=CCS: exchange of groups with methane; 0.397; 0.244
CSCC(=O)c1cccc(-c2ccccc2)c1 + ClCl (chlorine) → O=C(CSCCl)c1cccc(-c2ccccc2)c1 + Cl (hydrogen chloride): chlorination of a saturated carbon; -1.177; -1.122
CSCC(=O)c1cccc(-c2ccccc2)c1 + CO (methanol) → COC(O)(CSC)c1cccc(-c2ccccc2)c1: addition of methanol to the carbonyl group; -0.434; 0.151
CSCC(=O)c1cccc(-c2ccccc2)c1 + O[N+](=O)[O-] (nitric acid) → CSCC(=O)c1cc(-c2ccccc2)ccc1[N+](=O)[O-] + O (water): nitration of the aromatic ring with nitric acid; -1.128; -1.047
CSCC(=O)c1cccc(-c2ccccc2)c1 + NO (hydroxylamine) → CSCC(=NO)c1cccc(-c2ccccc2)c1 + O (water): oxime formation; -0.354; -0.282
CSCC(=O)c1cccc(-c2ccccc2)c1 + OO (hydrogen peroxide) → CS(=O)CC(=O)c1cccc(-c2ccccc2)c1 + O (water): oxidation of the sulfur atom with hydrogen peroxide; -2.200; -2.120
CSCC(=O)c1cccc(-c2ccccc2)c1 + C#N (hydrogen cyanide) → CSCC(O)(C#N)c1cccc(-c2ccccc2)c1: addition of hydrogen cyanide to the carbonyl group; -0.359; 0.163
CSCC(=O)c1cccc(-c2ccccc2)c1 + CN (methylamine) → CN=C(CSC)c1cccc(-c2ccccc2)c1 + O (water): imine formation with methylamine; 0.046; 0.110
CSCC(=O)c1cccc(-c2ccccc2)c1 + ClCl (chlorine) → CSC(Cl)C(=O)c1cccc(-c2ccccc2)c1 + Cl (hydrogen chloride): chlorination of a saturated carbon; -1.106; -1.066
CSCC(=O)c1cccc(C(C)C)c1 + ClCl (chlorine) → CSCC(=O)c1cccc(C(C)(C)Cl)c1 + Cl (hydrogen chloride): chlorination of a saturated carbon; -1.355; -1.294
CSCC(=O)c1cccc(C(C)C)c1 + C (methane) → CC (ethane) + CCc1cccc(C(=O)CSC)c1: exchange of groups with methane; 0.169; 0.116
CSCC(=O)c1cccc(C(C)C)c1 + C (methane) → CC(=O)c1cccc(C(C)C)c1 + CSC (dimethyl sulfide): exchange of groups with methane; 0.123; 0.027
CSCC(=O)c1cccc(C(C)C)c1 + C#N (hydrogen cyanide) → CSCC(O)(C#N)c1cccc(C(C)C)c1: addition of hydrogen cyanide to the carbonyl group; -0.421; 0.086
CSCC(=O)c1cccc(C(C)C)c1 + CN (methylamine) → CN=C(CSC)c1cccc(C(C)C)c1 + O (water): imine formation with methylamine; 0.002; 0.051
CSCC(=O)c1cccc(C(C)C)c1 + CO (methanol) → COC(O)(CSC)c1cccc(C(C)C)c1: addition of methanol to the carbonyl group; -0.438; 0.141
CSCC(=O)c1cccc(C(C)C)c1 + ClCl (chlorine) → CSC(Cl)C(=O)c1cccc(C(C)C)c1 + Cl (hydrogen chloride): chlorination of a saturated carbon; -1.122; -1.082
CSCC(=O)c1cccc(C(C)C)c1 + O[N+](=O)[O-] (nitric acid) → CSCC(=O)c1cc(C(C)C)cc([N+](=O)[O-])c1 + O (water): nitration of the aromatic ring with nitric acid; -1.311; -1.241